Isomers, computed (isolated molecules, 298.15 K)

**C6H11ClN2O (±0.5 kcal/mol)**

isomer	enthalpy above the lowest of these (kcal/mol)
NC(=O)N1CCC(Cl)CC1	0.0
NC(=O)[C@H]1CCC[C@H](Cl)N1	1.1
NC(=O)[C@H]1CNCC[C@@H]1Cl	6.9
C=CCCNC(=O)[C@H](N)Cl	24.6
C=C[C@H](N)C(=O)NCCCl	25.6
CC(=O)N1CCN(Cl)CC1	41.0

**C15H19F2N5OSi (±0.3 kcal/mol)**

isomer	enthalpy above the lowest of these (kcal/mol)
CC(=O)N/C(=C\c1ccc[nH]1)C[Si](C)(C)c1cnnnc1C(F)F	0.0
CC(=O)N/C(=C/c1ccc[nH]1)C[Si](C)(C)c1cnnnc1C(F)F	0.9

**C10H15F3N2O3S (±0.3 kcal/mol)**

isomer	enthalpy above the lowest of these (kcal/mol)
CC(C)N1[C@H](N)[C@]2(C(=O)O)S[C@@H](OC(F)(F)F)C[C@H]12	0.0
CC(C)N1[C@H](N)[C@]2(C(=O)O)S[C@H](OC(F)(F)F)C[C@H]12	1.2
CC(C)N1[C@H](N)[C@@]2(C(=O)O)S[C@H](OC(F)(F)F)C[C@@H]12	5.9
CC(C)N1[C@H](N)[C@]2(C(=O)O)S[C@H](OC(F)(F)F)C[C@@H]12	28.2

**C7H7F6NO2 (±0.3 kcal/mol)**

isomer	enthalpy above the lowest of these (kcal/mol)
C=C[C@H](N/C=C\OC(F)(F)F)OC(F)(F)F	0.0
C=C[C@H](N/C=C/OC(F)(F)F)OC(F)(F)F	3.2

**C6H9NO4 (±0.5 kcal/mol)**

isomer	enthalpy above the lowest of these (kcal/mol)
CC(=O)NC(=O)COC(C)=O	0.0
NC[C@H]1C[C@H](C(=O)O)C(=O)O1	3.7
CC(=O)O[C@H]1C[C@H](N)C(=O)O1	8.3
COC(=O)/C=C\[C@H](O)C(N)=O	17.9
C=CCOC(=O)OCC(N)=O	22.2
N=C(CCC(=O)O)OCC=O	24.3
CC[C@H]1C[C@H]([N+](=O)[O-])OC1=O	75.3
CC#C[C@H](O)[C@@H](O)C[N+](=O)[O-]	125.2

**C13H15NO3 (±0.3 kcal/mol)**

isomer	enthalpy above the lowest of these (kcal/mol)
CC(=O)O[C@H]1CC[C@H](c2ccc(N)cc2)C1=O	0.0
CC(=O)O[C@H]1CC[C@@H](c2ccc(N)cc2)C1=O	0.3

**C5H11NO4 (±0.2 kcal/mol)**

isomer	enthalpy above the lowest of these (kcal/mol)
CO[C@H](O)[C@H](O)CC(N)=O	0.0
CO[C@H](O)[C@@H](O)CC(N)=O	1.2

**C10H12N6O (±0.3 kcal/mol)**

isomer	enthalpy above the lowest of these (kcal/mol)
CCOc1cc(N)ccc1/C=N/c1nn[nH]n1	0.0
CCOc1cc(N)ccc1/C=N\c1nn[nH]n1	6.5